Electron affinities of radicals, computed (gas phase, 298.15 K, ±1.9 kJ/mol):

radical	anion	electron affinity (kJ/mol)
O[N]C1CCCC1O	O[N-]C1CCCC1O	75
[O]NC1CCCC1O	[O-]NC1CCCC1O	119
CC(=O)[CH]C=CN	CC(=O)[CH-]C=CN	136
CC(=O)CC=C[NH]	CC(=O)CC=C[NH-]	156
[CH2]C(=O)CC=CN	[CH2-]C(=O)CC=CN	207
CC(=O)N[CH]C(=O)OO	CC(=O)N[CH-]C(=O)OO	210
[CH2]C(=O)NCC(=O)OO	[CH2-]C(=O)NCC(=O)OO	233
[CH2]C(=O)OC(O)CC=O	[CH2-]C(=O)OC(O)CC=O	235
[O]CC1OC1C(F)F	[O-]CC1OC1C(F)F	246
[O]C1CCCC1NO	[O-]C1CCCC1NO	257
CC(=O)OC(O)[CH]C=O	CC(=O)OC(O)[CH-]C=O	266
CC(=O)NCC(=O)O[O]	CC(=O)NCC(=O)O[O-]	296
CC(=O)[N]CC(=O)OO	CC(=O)[N-]CC(=O)OO	346